# Geometry, computed (gas phase, Å, at the energy minimum)

25
C11H13N
C -1.013 2.001 0.644
H -0.806 -2.209 -0.821
C -0.829 -0.189 1.786
C -1.644 0.658 0.846
H -2.656 0.773 1.241
C -1.581 3.159 0.977
C 0.507 -1.603 -2.422
C 1.647 -0.885 -2.764
H -0.866 -2.102 2.534
H -1.080 4.101 0.810
H -0.022 2.000 0.202
H -2.569 3.192 1.418
C 0.784 -0.980 -0.106
C 2.363 -0.219 -1.774
H 1.977 -0.846 -3.792
H -1.722 0.134 -0.108
N -0.932 -1.645 1.633
H 3.254 0.338 -2.029
C 0.077 -1.652 -1.099
H 1.145 -1.093 2.032
H -0.751 0.197 2.797
C 1.934 -0.269 -0.453
H -0.049 -2.129 -3.185
C 0.341 -0.984 1.314
H 2.493 0.250 0.316

Structure: C=CC[C@H]1N[C@H]1c1ccccc1

36
C12H20N2OS
H -1.109 -3.466 -0.965
H -1.367 3.465 2.487
N 0.711 -0.639 -0.483
H -1.762 -1.869 -0.615
H -0.662 -0.967 -2.847
H -3.430 0.737 -0.049
N 1.928 -0.521 0.103
C -0.028 0.494 -0.339
H -3.273 2.233 1.775
C 1.959 0.691 0.638
H -1.761 -0.016 -1.483
C 0.156 -1.655 -2.650
C 0.361 -1.910 -1.157
C -0.887 -2.504 -0.504
H 1.065 -1.240 -3.083
C 1.511 -2.895 -0.986
H 1.704 -3.098 0.064
H 2.426 -2.516 -1.431
O 2.807 1.578 2.722
C -2.427 0.882 0.358
C 0.754 1.373 0.387
H 1.230 -3.823 -1.483
H -1.417 1.694 -1.362
H -2.602 3.026 0.361
C -1.179 2.569 1.895
H -0.912 1.762 2.578
C -1.424 0.756 -0.799
H 2.163 2.288 2.640
H -0.708 -2.663 0.558
C 3.146 1.180 1.401
C -2.425 2.227 1.085
H 3.622 2.007 0.866
H -0.067 -2.597 -3.151
H 3.867 0.371 1.486
H -2.257 0.073 1.073
S 0.289 2.973 0.908

Structure: CC(C)(C)n1nc(CO)c2c1CCCCS2

26
C9H7N7O2S
O -3.806 -1.081 -1.555
N 4.483 -0.605 0.683
N 2.630 -2.135 0.643
H -0.295 1.257 -1.967
C 1.633 0.954 -1.081
H -2.869 0.431 3.336
N -2.864 1.822 0.411
C 3.854 -1.779 0.956
N -2.783 -0.261 1.315
C 1.896 -1.220 -0.035
N 0.624 -1.564 -0.351
H 2.033 1.919 -1.363
C -2.797 0.521 0.205
H 4.445 -2.503 1.500
N -1.385 -1.134 -1.324
C -0.094 -0.684 -1.007
C -2.855 0.631 2.279
C 2.440 0.035 -0.374
H -2.969 2.758 2.222
N -2.907 1.870 1.756
H 4.242 1.225 -0.216
C 0.357 0.604 -1.412
C 3.770 0.278 0.023
O -2.479 0.879 -2.320
H -1.585 -2.038 -0.913
S -2.719 -0.182 -1.410

Structure: O=S(=O)(Nc1ccc2cncnc2n1)c1nc[nH]n1